Conformers (calculated, gas phase, atoms numbered as in the SMILES, hydrogens last, from a machine-learned potential, ±0.4 kJ/mol)

C=CC/C=C/O[C@@H](C#CC)C=C:

{"conformer": "1", "shape": "C1-C2-C3-C4 -8°; C2-C3-C4-C5 115°; C4-C5-O6-C7 1°; C5-O6-C7-C8 70°; O6-C7-C11-C12 122°", "relative_energy_kj_per_mol": 0.00}
{"conformer": "2", "shape": "C1-C2-C3-C4 119°; C2-C3-C4-C5 118°; C4-C5-O6-C7 -2°; C5-O6-C7-C8 72°; O6-C7-C11-C12 4°", "relative_energy_kj_per_mol": 2.53}
{"conformer": "3", "shape": "C1-C2-C3-C4 -118°; C2-C3-C4-C5 -115°; C4-C5-O6-C7 -2°; C5-O6-C7-C8 73°; O6-C7-C11-C12 122°", "relative_energy_kj_per_mol": 2.56}
{"conformer": "4", "shape": "C1-C2-C3-C4 10°; C2-C3-C4-C5 -114°; C4-C5-O6-C7 -2°; C5-O6-C7-C8 72°; O6-C7-C11-C12 122°", "relative_energy_kj_per_mol": 3.18}
{"conformer": "5", "shape": "C1-C2-C3-C4 118°; C2-C3-C4-C5 -13°; C4-C5-O6-C7 -1°; C5-O6-C7-C8 71°; O6-C7-C11-C12 122°", "relative_energy_kj_per_mol": 5.38}

C=CC/C=C\O[C@@H](C#CC)C=C:

{"conformer": "1", "shape": "C1-C2-C3-C4 118°; C2-C3-C4-C5 115°; C4-C5-O6-C7 -173°; C5-O6-C7-C8 -61°; O6-C7-C11-C12 -130°", "relative_energy_kj_per_mol": 0.00}
{"conformer": "2", "shape": "C1-C2-C3-C4 12°; C2-C3-C4-C5 -107°; C4-C5-O6-C7 144°; C5-O6-C7-C8 -61°; O6-C7-C11-C12 -128°", "relative_energy_kj_per_mol": 1.08}
{"conformer": "3", "shape": "C1-C2-C3-C4 118°; C2-C3-C4-C5 111°; C4-C5-O6-C7 167°; C5-O6-C7-C8 63°; O6-C7-C11-C12 121°", "relative_energy_kj_per_mol": 2.00}
{"conformer": "4", "shape": "C1-C2-C3-C4 -9°; C2-C3-C4-C5 120°; C4-C5-O6-C7 -171°; C5-O6-C7-C8 64°; O6-C7-C11-C12 120°", "relative_energy_kj_per_mol": 2.74}
{"conformer": "5", "shape": "C1-C2-C3-C4 9°; C2-C3-C4-C5 -118°; C4-C5-O6-C7 159°; C5-O6-C7-C8 167°; O6-C7-C11-C12 120°", "relative_energy_kj_per_mol": 3.52}

C=CC/C=C/O[C@@H](C#N)C=C:

{"conformer": "1", "shape": "C1-C2-C3-C4 -8°; C2-C3-C4-C5 117°; C4-C5-O6-C7 1°; C5-O6-C7-C8 69°; O6-C7-C10-C11 123°", "relative_energy_kj_per_mol": 0.00}
{"conformer": "2", "shape": "C1-C2-C3-C4 116°; C2-C3-C4-C5 -14°; C4-C5-O6-C7 -2°; C5-O6-C7-C8 71°; O6-C7-C10-C11 -126°", "relative_energy_kj_per_mol": 1.80}
{"conformer": "3", "shape": "C1-C2-C3-C4 119°; C2-C3-C4-C5 120°; C4-C5-O6-C7 -1°; C5-O6-C7-C8 71°; O6-C7-C10-C11 124°", "relative_energy_kj_per_mol": 2.19}
{"conformer": "4", "shape": "C1-C2-C3-C4 7°; C2-C3-C4-C5 -116°; C4-C5-O6-C7 -1°; C5-O6-C7-C8 -61°; O6-C7-C10-C11 -142°", "relative_energy_kj_per_mol": 4.18}
{"conformer": "5", "shape": "C1-C2-C3-C4 116°; C2-C3-C4-C5 -14°; C4-C5-O6-C7 -2°; C5-O6-C7-C8 71°; O6-C7-C10-C11 4°", "relative_energy_kj_per_mol": 4.20}

C=CC/C=C/O[C@@H](C=C)C1CC1:

{"conformer": "1", "shape": "C1-C2-C3-C4 -8°; C2-C3-C4-C5 115°; C4-C5-O6-C7 -7°; C5-O6-C7-C8 82°; O6-C7-C8-C9 5°", "relative_energy_kj_per_mol": 0.00}
{"conformer": "2", "shape": "C1-C2-C3-C4 -8°; C2-C3-C4-C5 118°; C4-C5-O6-C7 4°; C5-O6-C7-C8 73°; O6-C7-C8-C9 -140°", "relative_energy_kj_per_mol": 0.89}
{"conformer": "3", "shape": "C1-C2-C3-C4 -9°; C2-C3-C4-C5 116°; C4-C5-O6-C7 -169°; C5-O6-C7-C8 77°; O6-C7-C8-C9 5°", "relative_energy_kj_per_mol": 2.35}
{"conformer": "4", "shape": "C1-C2-C3-C4 -123°; C2-C3-C4-C5 119°; C4-C5-O6-C7 1°; C5-O6-C7-C8 75°; O6-C7-C8-C9 -134°", "relative_energy_kj_per_mol": 2.43}
{"conformer": "5", "shape": "C1-C2-C3-C4 119°; C2-C3-C4-C5 115°; C4-C5-O6-C7 -169°; C5-O6-C7-C8 72°; O6-C7-C8-C9 -122°", "relative_energy_kj_per_mol": 2.72}

C=CC/C=C/O[C@@H](C=C)C1CCC1:

{"conformer": "1", "shape": "C1-C2-C3-C4 -8°; C2-C3-C4-C5 118°; C4-C5-O6-C7 2°; C5-O6-C7-C8 76°; O6-C7-C8-C9 -135°", "relative_energy_kj_per_mol": 0.00}
{"conformer": "2", "shape": "C1-C2-C3-C4 118°; C2-C3-C4-C5 119°; C4-C5-O6-C7 -7°; C5-O6-C7-C8 82°; O6-C7-C8-C9 7°", "relative_energy_kj_per_mol": 2.16}
{"conformer": "3", "shape": "C1-C2-C3-C4 -6°; C2-C3-C4-C5 118°; C4-C5-O6-C7 3°; C5-O6-C7-C8 72°; O6-C7-C8-C9 -140°", "relative_energy_kj_per_mol": 4.52}
{"conformer": "4", "shape": "C1-C2-C3-C4 -121°; C2-C3-C4-C5 119°; C4-C5-O6-C7 -7°; C5-O6-C7-C8 81°; O6-C7-C8-C9 5°", "relative_energy_kj_per_mol": 4.75}
{"conformer": "5", "shape": "C1-C2-C3-C4 11°; C2-C3-C4-C5 -115°; C4-C5-O6-C7 -163°; C5-O6-C7-C8 68°; O6-C7-C8-C9 -124°", "relative_energy_kj_per_mol": 5.36}

C=CC/C=C\O[C@@H](C=C)C1CCC1:

{"conformer": "1", "shape": "C1-C2-C3-C4 117°; C2-C3-C4-C5 111°; C4-C5-O6-C7 -177°; C5-O6-C7-C8 77°; O6-C7-C8-C9 7°", "relative_energy_kj_per_mol": 0.00}
{"conformer": "2", "shape": "C1-C2-C3-C4 119°; C2-C3-C4-C5 119°; C4-C5-O6-C7 177°; C5-O6-C7-C8 70°; O6-C7-C8-C9 -126°", "relative_energy_kj_per_mol": 0.62}
{"conformer": "3", "shape": "C1-C2-C3-C4 117°; C2-C3-C4-C5 114°; C4-C5-O6-C7 176°; C5-O6-C7-C8 71°; O6-C7-C8-C9 -125°", "relative_energy_kj_per_mol": 0.97}
{"conformer": "4", "shape": "C1-C2-C3-C4 118°; C2-C3-C4-C5 116°; C4-C5-O6-C7 180°; C5-O6-C7-C8 77°; O6-C7-C8-C9 5°", "relative_energy_kj_per_mol": 1.00}
{"conformer": "5", "shape": "C1-C2-C3-C4 8°; C2-C3-C4-C5 -98°; C4-C5-O6-C7 169°; C5-O6-C7-C8 73°; O6-C7-C8-C9 -123°", "relative_energy_kj_per_mol": 1.26}